## Calculated tautomeric equilibria (gas phase, 298.15 K, from a machine-learned potential, ±2 kJ/mol)

tautomer A,tautomer B,ΔH (A to B) (kJ/mol),ΔG (A to B) (kJ/mol),B at equilibrium (%)
CC(=O)Oc1cccc(NCC(F)(F)F)c1,C=C(O)Oc1cccc(NCC(F)(F)F)c1,103,105,<1
CC(=O)Oc1cccc(NCC2CC2)c1,C=C(O)Oc1cccc(NCC2CC2)c1,106,107,<1
CC(=O)Oc1cccc(NCCl)c1,C=C(O)Oc1cccc(NCCl)c1,107,109,<1
CC(=O)Oc1cccc(NCF)c1,C=C(O)Oc1cccc(NCF)c1,103,105,<1
CC(=O)Oc1cccc(NCN(C)C)c1,C=C(O)Oc1cccc(NCN(C)C)c1,103,105,<1
CC(=O)c1cccc(NCC(N)=O)c1,C=C(O)c1cccc(NCC(=N)O)c1,104,106,<1
CC(=O)c1cccc(NCC(N)=O)c1,C=C(O)c1cccc(NC=C(N)O)c1,139,141,<1
CC(=O)c1cccc(NCC(N)=O)c1,CC(=O)c1cccc(NCC(=N)O)c1,51,52,<1
CC(=O)c1cccc(NCC(N)=O)c1,C=C(O)c1cccc(N=CC(N)O)c1,144,145,<1
CC(=O)c1cccc(NCC2CC2)c1,C=C(O)c1cccc(NCC2CC2)c1,54,56,<1
CC(=O)c1cccc(NCC=O)c1,C=C(O)c1cccc(N=CCO)c1,72,73,<1
CC(=O)c1cccc(NCC=O)c1,C=C(O)c1cccc(NC=CO)c1,81,78,<1
CC(=O)c1cccc(NCC=O)c1,C=C(O)c1cccc(NCC=O)c1,54,55,<1
CC(=O)c1cccc(NCC=O)c1,CC(=O)c1cccc(N=CCO)c1,20,21,<1
CC(=O)c1cccc(NCCO)c1,C=C(O)c1cccc(NCCO)c1,53,56,<1
CC(=O)c1cccc(NCCl)c1,C=C(O)c1cccc(NCCl)c1,52,53,<1
CC(=O)c1cccc(NCS)c1,C=C(O)c1cccc(NCS)c1,53,55,<1
CC(C)(C)CNc1cccc(C(N)=O)c1,CC(C)(C)CNc1cccc(C(=N)O)c1,48,49,<1